Bonds broken and formed (calculated, gas phase, 298.15 K, bond dissociation enthalpies in kJ/mol, ±3 kJ/mol)

NCc1ccccc1C(=O)Nc1cn[nH]n1 + C (methane) → CC(=O)c1ccccc1CN + Nc1cn[nH]n1
Broken: C-N in NCc1ccccc1C(=O)Nc1cn[nH]n1 369.3, C-H in C (methane) 438.0
Formed: C-C in CC(=O)c1ccccc1CN 349.9, N-H in Nc1cn[nH]n1 383.1
ΔH = 807.3 - 733.0 = 74.3 kJ/mol